## Computed electron affinities of radicals (gas phase, 298.15 K, from a machine-learned potential, ±2 kJ/mol)

{"radical": "CN(C)c1cncc([O])c1", "anion": "CN(C)c1cncc([O-])c1", "electron_affinity_kj_per_mol": 231.0}
{"radical": "[CH2]S(=O)(=O)c1cncc(N(C)C)c1", "anion": "[CH2-]S(=O)(=O)c1cncc(N(C)C)c1", "electron_affinity_kj_per_mol": 238.5}